Calculated conformers (isolated molecules, atoms numbered as in the SMILES, hydrogens last, machine-learned potential, ±0.1 kcal/mol):

COC(=O)N1CCC[C@H]2CC[C@@H](C)[C@H](NN)[C@]21CO

conformer: shape | energy above the lowest (kcal/mol)
- 1: C1-O2-C3-O4 -1°; O2-C3-N5-C6 6°; C12-C14-N15-N16 87°; C14-N15-N16-H40 151°; C14-C17-C18-O19 35°; C8 on C9 axial; C13 on C12 equatorial; N15 on C14 equatorial; C18 on C17 axial; N5 on C17 equatorial; hydrogen bond O19-H···O4 1.77 Å | 0.00
- 2: C1-O2-C3-O4 1°; O2-C3-N5-C6 0°; C12-C14-N15-N16 87°; C14-N15-N16-H40 87°; C14-C17-C18-O19 33°; C8 on C9 axial; C13 on C12 equatorial; N15 on C14 equatorial; C18 on C17 axial; N5 on C17 equatorial; hydrogen bond O19-H···O4 1.79 Å | 0.73
- 3: C1-O2-C3-O4 -5°; O2-C3-N5-C6 175°; C12-C14-N15-N16 94°; C14-N15-N16-H40 147°; C14-C17-C18-O19 30°; C8 on C9 axial; C13 on C12 equatorial; N15 on C14 equatorial; C18 on C17 axial; N5 on C17 equatorial | 3.57
- 4: C1-O2-C3-O4 1°; O2-C3-N5-C6 -2°; C12-C14-N15-N16 138°; C14-N15-N16-H40 95°; C14-C17-C18-O19 167°; C8 on C9 axial; C13 on C12 equatorial; N15 on C14 equatorial; C18 on C17 axial; N5 on C17 equatorial; hydrogen bond N15-H···O4 2.14 Å; hydrogen bond O19-H···O4 2.23 Å | 4.83
- 5: C1-O2-C3-O4 -1°; O2-C3-N5-C6 -49°; C12-C14-N15-N16 151°; C14-N15-N16-H40 73°; C14-C17-C18-O19 76°; C8 on C9 axial; C13 on C12 equatorial; N15 on C14 equatorial; C18 on C17 axial; N5 on C17 equatorial | 6.51

COC(=O)N1CCC[C@H]2CC[C@@H](C)[C@H](NN)[C@@]21CO

- 1: C1-O2-C3-O4 2°; O2-C3-N5-C6 -4°; C12-C14-N15-N16 143°; C14-N15-N16-H40 -20°; C14-C17-C18-O19 -19°; hydrogen bond O19-H···O4 1.92 Å | 0.00
- 2: C1-O2-C3-O4 2°; O2-C3-N5-C6 8°; C12-C14-N15-N16 -73°; C14-N15-N16-H40 -101°; C14-C17-C18-O19 -26°; hydrogen bond O19-H···O4 1.88 Å | 0.87
- 3: C1-O2-C3-O4 -1°; O2-C3-N5-C6 9°; C12-C14-N15-N16 -71°; C14-N15-N16-H40 -36°; C14-C17-C18-O19 -27°; hydrogen bond O19-H···O4 1.86 Å | 2.70
- 4: C1-O2-C3-O4 1°; O2-C3-N5-C6 -175°; C12-C14-N15-N16 -72°; C14-N15-N16-H40 143°; C14-C17-C18-O19 -169° | 3.61
- 5: C1-O2-C3-O4 14°; O2-C3-N5-C6 -171°; C12-C14-N15-N16 -57°; C14-N15-N16-H40 -148°; C14-C17-C18-O19 -27° | 4.33

COC(=O)N1CCC[C@H]2CCOC[C@H]21

- 1: C1-O2-C3-O4 1°; O2-C3-N5-C6 -173°; C8 on C9 axial; N5 on C14 equatorial | 0.00
- 2: C1-O2-C3-O4 -1°; O2-C3-N5-C6 10°; C8 on C9 axial; N5 on C14 equatorial | 0.19
- 3: C1-O2-C3-O4 0°; O2-C3-N5-C6 15° | 4.88
- 4: C1-O2-C3-O4 2°; O2-C3-N5-C6 -169° | 5.11
- 5: C1-O2-C3-O4 1°; O2-C3-N5-C6 -173° | 6.18

COC(=O)N1CCC[C@H]2CCOC[C@@H]21

- 1: C1-O2-C3-O4 0°; O2-C3-N5-C6 -170°; C8 on C9 equatorial; N5 on C14 equatorial | 0.00
- 2: C1-O2-C3-O4 -1°; O2-C3-N5-C6 11°; C8 on C9 equatorial; N5 on C14 equatorial | 0.21
- 3: C1-O2-C3-O4 4°; O2-C3-N5-C6 -158° | 5.23
- 4: C1-O2-C3-O4 -1°; O2-C3-N5-C6 162° | 5.30

COC(=O)N1CCCC[C@H](CN2CC[C@H]([N+](=O)[O-])SC2)C1

- 1: C1-O2-C3-O4 1°; O2-C3-N5-C6 -174°; C9-C10-C11-N12 -175°; C10-C11-N12-C13 -63°; C14-C15-N16-O17 -113°; C11 on N12 axial; N16 on C15 equatorial | 0.00
- 2: C1-O2-C3-O4 -3°; O2-C3-N5-C6 172°; C9-C10-C11-N12 178°; C10-C11-N12-C13 151°; C14-C15-N16-O17 -88°; C11 on N12 axial; N16 on C15 axial | 0.19
- 3: C1-O2-C3-O4 4°; O2-C3-N5-C6 -174°; C9-C10-C11-N12 -61°; C10-C11-N12-C13 108°; C14-C15-N16-O17 -85°; C11 on N12 axial; N16 on C15 axial | 3.02
- 4: C1-O2-C3-O4 0°; O2-C3-N5-C6 -9°; C9-C10-C11-N12 107°; C10-C11-N12-C13 166°; C14-C15-N16-O17 -88°; C11 on N12 axial; N16 on C15 axial | 3.24
- 5: C1-O2-C3-O4 2°; O2-C3-N5-C6 -5°; C9-C10-C11-N12 50°; C10-C11-N12-C13 -168°; C14-C15-N16-O17 -91°; C11 on N12 equatorial; N16 on C15 axial | 3.50

COC(=O)N1CCCC[C@H](CN2CC[C@@H]([N+](=O)[O-])SC2)C1

- 1: C1-O2-C3-O4 1°; O2-C3-N5-C6 -176°; C9-C10-C11-N12 55°; C10-C11-N12-C13 -165°; C14-C15-N16-O17 50° | 0.00
- 2: C1-O2-C3-O4 1°; O2-C3-N5-C6 -177°; C9-C10-C11-N12 -65°; C10-C11-N12-C13 -126°; C14-C15-N16-O17 53° | 1.72
- 3: C1-O2-C3-O4 -1°; O2-C3-N5-C6 8°; C9-C10-C11-N12 -178°; C10-C11-N12-C13 -62°; C14-C15-N16-O17 -129° | 2.36
- 4: C1-O2-C3-O4 0°; O2-C3-N5-C6 179°; C9-C10-C11-N12 175°; C10-C11-N12-C13 164°; C14-C15-N16-O17 67°; C11 on N12 axial; N16 on C15 equatorial | 2.60
- 5: C1-O2-C3-O4 3°; O2-C3-N5-C6 -172°; C9-C10-C11-N12 180°; C10-C11-N12-C13 -64°; C14-C15-N16-O17 -128° | 2.67